Computed conformers (gas phase, atoms numbered as in the SMILES, hydrogens last, ±0.1 kcal/mol)

O=[N+]([O-])[C@@H]1[C@@H]2CCC[C@@H]21

{"conformer": "1", "shape": "O1-N2-C4-C5 128°", "relative_energy_kcal_per_mol": 0.00}
{"conformer": "2", "shape": "O1-N2-C4-C5 128°", "relative_energy_kcal_per_mol": 3.62}

O=[N+]([O-])[C@H]1[C@@H]2CCC[C@@H]21

{"conformer": "1", "shape": "O1-N2-C4-C5 147°", "relative_energy_kcal_per_mol": 0.00}
{"conformer": "2", "shape": "O1-N2-C4-C5 145°", "relative_energy_kcal_per_mol": 3.24}

OB(O)[C@@H]1[C@@H]2CCC[C@@H]21

{"conformer": "1", "shape": "H10-O1-B2-O3 0°; O1-B2-O3-H11 -180°; O1-B2-C4-C5 128°", "relative_energy_kcal_per_mol": 0.00}
{"conformer": "2", "shape": "H10-O1-B2-O3 -180°; O1-B2-O3-H11 -180°; O1-B2-C4-C5 129°", "relative_energy_kcal_per_mol": 1.11}
{"conformer": "3", "shape": "H10-O1-B2-O3 0°; O1-B2-O3-H11 -180°; O1-B2-C4-C5 40°", "relative_energy_kcal_per_mol": 2.11}
{"conformer": "4", "shape": "H10-O1-B2-O3 0°; O1-B2-O3-H11 0°; O1-B2-C4-C5 41°", "relative_energy_kcal_per_mol": 5.11}

OC[C@H]1[C@H]2CCC[C@@H]12

{"conformer": "1", "shape": "H9-O1-C2-C3 -49°; O1-C2-C3-C4 79°", "relative_energy_kcal_per_mol": 0.00}
{"conformer": "2", "shape": "H9-O1-C2-C3 52°; O1-C2-C3-C4 70°", "relative_energy_kcal_per_mol": 0.60}
{"conformer": "3", "shape": "H9-O1-C2-C3 -173°; O1-C2-C3-C4 -152°", "relative_energy_kcal_per_mol": 0.87}
{"conformer": "4", "shape": "H9-O1-C2-C3 179°; O1-C2-C3-C4 -42°", "relative_energy_kcal_per_mol": 5.13}

c1coc([C@@H]2[C@@H]3CCC[C@@H]32)c1

{"conformer": "1", "shape": "O3-C4-C5-C6 121°", "relative_energy_kcal_per_mol": 0.00}
{"conformer": "2", "shape": "O3-C4-C5-C6 -63°", "relative_energy_kcal_per_mol": 3.38}
{"conformer": "3", "shape": "O3-C4-C5-C6 -143°", "relative_energy_kcal_per_mol": 3.81}